Computed deprotonation enthalpies (isolated molecules, 298.15 K, machine-learned potential, ±0.6 kcal/mol):

**CC(=O)OCC(=O)N(C)CN(C)C**

ion formed: atom, deprotonation enthalpy (kcal/mol)
[CH2-]C(=O)OCC(=O)N(C)CN(C)C: C, 361.9
CC(=O)O[CH-]C(=O)N(C)CN(C)C: C, 367.6

**C#CC1CNCCC(CSc2nn[nH]n2)C1**

C#CC1CNCCC(CSc2nn[n-]n2)C1: N, 324.4
[C-]#CC1CNCCC(CSc2nn[nH]n2)C1: C, 362.5
C#CC1C[N-]CCC(CSc2nn[nH]n2)C1: N, 380.2